Calculated isomers of C12H15NO (isolated molecules, 298.15 K, ±0.01 eV)

isomer	relative enthalpy (eV)
c1cc2c(cn1)O[C@@H]1CC[C@@H]1CCC2	0.000
c1cc2c(cn1)O[C@@H]1CC[C@H]1CCC2	0.010